# Computed geometry (gas phase, Å, at the energy minimum)

26
C7H14FNO2S
C 0.427 1.768 -1.013
C 0.084 -0.989 1.348
C -0.280 -3.494 1.085
O 0.459 0.475 -0.429
H -2.148 0.693 -0.525
H -2.496 0.150 1.129
O 1.541 2.697 0.811
H -0.397 1.004 -2.828
H 1.148 -0.959 1.580
N 1.558 2.576 -0.622
S -1.891 -1.700 -0.304
H 0.710 -3.732 1.475
H -0.557 -4.268 0.372
H 2.395 2.029 -0.804
H -0.993 -3.506 1.904
C -0.390 0.291 0.689
H 1.362 1.069 -2.809
H -0.313 1.133 1.377
C -1.833 0.025 0.274
H 0.434 2.566 -3.012
C 0.457 1.600 -2.515
C -0.263 -2.133 0.413
H -0.471 2.296 -0.687
H 1.598 3.646 0.939
F -0.610 -1.121 2.545
H 0.469 -2.115 -0.394

Structure: C[C@H]1SC[C@H](O[C@H](C)NO)[C@H]1F

51
C17H31NO2
C -0.453 1.939 3.409
H -0.056 0.567 -5.019
C -2.130 1.498 -0.924
H -2.661 -0.470 2.729
H -0.521 2.835 4.028
O -3.659 0.426 0.552
C -0.626 -0.594 3.445
H -1.604 -1.410 1.696
C -0.662 0.696 4.270
H -0.491 0.684 0.930
H 2.355 -3.010 -3.091
H -1.161 -0.657 -4.382
C 1.892 0.115 -3.232
H -1.806 1.589 -3.651
H -0.243 1.854 -2.912
C -2.534 0.843 0.374
H 3.959 -0.568 -3.281
H 0.075 0.667 5.075
H -3.017 1.924 -1.392
H 0.774 -1.803 5.429
C -0.387 0.060 -4.096
C -0.983 1.082 -3.141
C -1.488 0.461 -1.848
C 1.202 -1.732 -4.400
H 1.384 -1.322 -5.408
C 2.980 -0.925 -2.966
C -1.653 -0.509 2.312
H -2.223 -0.315 -2.075
H -1.642 0.769 4.750
H -1.335 2.884 1.673
C 0.766 -0.942 2.908
H -0.659 -0.038 -1.341
C -1.492 2.000 2.295
H 3.244 -2.477 -4.510
H 0.697 -1.887 2.363
H 2.019 -0.114 4.463
C -1.459 0.726 1.438
H 0.550 1.933 2.975
N 0.708 -0.689 -3.509
H 3.036 -1.150 -1.903
H 1.727 0.784 -2.388
H -0.937 -1.420 4.093
H 2.153 0.732 -4.109
H 2.778 -1.380 3.511
C 1.841 -1.075 3.973
H -2.490 2.088 2.735
H 0.472 -2.535 -4.489
C 2.519 -2.169 -3.760
O 1.551 -2.077 4.937
H 1.102 -0.188 2.191
H -1.414 2.301 -0.727

Structure: O=C(CCCCN1CCCC1)[C@H]1CCC[C@H](CCO)C1

51
C17H31NO2
H -1.772 2.407 3.653
C 2.973 -2.056 -2.194
C 3.322 -1.370 -3.511
C -1.167 -0.687 -1.618
H -2.020 3.005 1.127
H 0.285 -0.077 3.629
N -1.137 0.855 2.387
C -0.066 -0.024 -0.805
H 0.849 3.942 1.507
H -0.175 4.169 0.101
C 1.586 -1.756 -1.617
O 3.853 -0.061 -3.345
H -3.211 0.823 2.785
C -0.784 -0.114 3.417
H -1.218 -0.208 -2.599
C -0.323 1.454 -0.591
H 3.047 -3.137 -2.339
H 1.513 2.472 -0.344
H 3.746 -1.781 -1.473
C -1.249 -1.443 2.832
H -1.494 -2.167 3.606
H 2.460 -1.351 -4.184
C -1.022 2.226 2.865
C -0.896 -2.178 -1.780
C 0.072 3.471 0.900
C -2.470 -1.053 1.968
C -1.174 3.265 1.762
C 1.299 -0.261 -1.465
H -1.325 0.102 4.354
C 0.468 -2.424 -2.416
H 2.096 0.214 -0.890
O -1.265 2.018 -1.108
C -2.501 0.480 2.015
H -0.032 -0.464 0.199
H -2.788 0.930 1.066
H -1.681 -2.640 -2.380
H 0.664 -3.495 -2.493
H 1.032 1.524 1.050
H 1.271 0.208 -2.457
H 0.463 -2.028 -3.437
H 3.168 0.499 -2.977
H -1.422 4.221 2.228
H 1.562 -2.187 -0.609
H 4.110 -1.927 -4.012
H -0.464 -1.873 2.211
H -2.352 -1.411 0.948
H -0.923 -2.660 -0.797
H -0.039 2.333 3.334
C 0.657 2.205 0.286
H -3.396 -1.473 2.356
H -2.134 -0.513 -1.146

Structure: O=C(CCCCN1CCCC1)[C@H]1CCC[C@@H](CCO)C1